Bond dissociation enthalpies (computed, gas phase, 298.15 K, some bonds left out, ±2 kJ/mol):

C=COC(C=CC(C)C)CO:

bond	radicals formed	bond dissociation enthalpy (kJ/mol)
C-O	[CH]=C (vinyl radical) + CC(C)C=CC([O])CO	422
C-O	C=C[O] + CC(C)C=C[CH]CO	227
C-C	C=CO[CH]CO + [CH]=CC(C)C	416
C-C	[CH]=CC(CO)OC=C + C[CH]C (isopropyl radical)	419
C-C	C=COC(C=C[CH]C)CO + [CH3] (methyl radical)	319
C-C	C=CO[CH]C=CC(C)C + [CH2]O	303
C-O	[CH2]C(C=CC(C)C)OC=C + [OH] (hydroxyl radical)	405
C-H	[CH]=COC(C=CC(C)C)CO + [H] (hydrogen atom)	473
C-H	C=[C]OC(C=CC(C)C)CO + [H] (hydrogen atom)	460
C-H	C=CO[C](C=CC(C)C)CO + [H] (hydrogen atom)	360
C-H	C=COC([C]=CC(C)C)CO + [H] (hydrogen atom)	456
C-H	C=COC(C=[C]C(C)C)CO + [H] (hydrogen atom)	453
C-H	C=COC(C=C[C](C)C)CO + [H] (hydrogen atom)	346
C-H	[CH2]C(C)C=CC(CO)OC=C + [H] (hydrogen atom)	425
C-H	C=COC([CH]O)C=CC(C)C + [H] (hydrogen atom)	402
O-H	C=COC(C=CC(C)C)C[O] + [H] (hydrogen atom)	447

COCC(O)(O)CC(N)=O:

bond	radicals formed	bond dissociation enthalpy (kJ/mol)
C-O	[CH3] (methyl radical) + NC(=O)CC(O)(O)C[O]	350
C-O	C[O] (methoxy radical) + [CH2]C(O)(O)CC(N)=O	362
C-C	[CH2]OC + NC(=O)C[C](O)O	350
C-O	COC[C](O)CC(N)=O + [OH] (hydroxyl radical)	416
C-C	COC[C](O)O + [CH2]C(N)=O	366
C-C	[CH2]C(O)(O)COC + N[C]=O	381
C-N	COCC(O)(O)C[C]=O + [NH2] (amino radical)	424
C-H	[CH2]OCC(O)(O)CC(N)=O + [H] (hydrogen atom)	403
C-H	CO[CH]C(O)(O)CC(N)=O + [H] (hydrogen atom)	405
O-H	COCC([O])(O)CC(N)=O + [H] (hydrogen atom)	450
C-H	COCC(O)(O)[CH]C(N)=O + [H] (hydrogen atom)	415
N-H	COCC(O)(O)CC([NH])=O + [H] (hydrogen atom)	476

COOCCCO:

bond	radicals formed	bond dissociation enthalpy (kJ/mol)
C-O	[CH3] (methyl radical) + [O]OCCCO	277
O-O	C[O] (methoxy radical) + [O]CCCO	162
C-O	CO[O] + [CH2]CCO	294
C-C	[CH2]COOC + [CH2]O	371
C-O	[CH2]CCOOC + [OH] (hydroxyl radical)	397
C-H	COOC[CH]CO + [H] (hydrogen atom)	417
C-H	COOCC[CH]O + [H] (hydrogen atom)	392
O-H	COOCCC[O] + [H] (hydrogen atom)	440

CCc1nc2ccc(C)cc2[nH]1:

bond	radicals formed	bond dissociation enthalpy (kJ/mol)
C-C	[CH3] (methyl radical) + [CH2]c1nc2ccc(C)cc2[nH]1	325
C-C	[CH2]C (ethyl radical) + Cc1ccc2n[c][nH]c2c1	452
C-C	CCc1nc2cc[c]cc2[nH]1 + [CH3] (methyl radical)	430
C-H	[CH2]Cc1nc2ccc(C)cc2[nH]1 + [H] (hydrogen atom)	423
C-H	C[CH]c1nc2ccc(C)cc2[nH]1 + [H] (hydrogen atom)	362
C-H	CCc1nc2[c]cc(C)cc2[nH]1 + [H] (hydrogen atom)	478
C-H	CCc1nc2c[c]c(C)cc2[nH]1 + [H] (hydrogen atom)	471
C-H	[CH2]c1ccc2nc(CC)[nH]c2c1 + [H] (hydrogen atom)	370
C-H	CCc1nc2ccc(C)[c]c2[nH]1 + [H] (hydrogen atom)	473
N-H	CCC1=Nc2ccc(C)cc2[N]1 + [H] (hydrogen atom)	403